# Vibrations (calculated, gas phase, harmonic)

## CSCN(C)c1nc2c([nH]1)SCCC2, C9H15N3S2

Vibrational wavenumbers, cm⁻¹: 33, 50, 69, 94, 124, 144, 150, 184, 203, 205, 249, 295, 299, 314, 371, 382, 388, 437, 523, 554, 563, 637, 668, 684, 716, 732, 738, 771, 850, 896, 898, 935, 968, 982, 1013, 1041, 1049, 1068, 1124, 1151, 1155, 1159, 1198, 1210, 1257, 1267, 1281, 1301, 1317, 1325, 1352, 1377, 1386, 1426, 1452, 1468, 1471, 1475, 1484, 1490, 1494, 1495, 1500, 1514, 1613, 1622, 3010, 3014, 3024, 3041, 3047, 3053, 3076, 3092, 3102, 3106, 3118, 3138, 3155, 3161, 3595
Zero-point energy: 6.532 eV
Entropy at 298.15 K (vibrations below 60 cm^-1 counted as 60): 509.9 J/(mol K)
Rotational constants (GHz): 1.092, 0.306, 0.252

## CSCN(CCN)c1nc([C@H](S)[C@H](C#CC(N)=O)B(O)O)ns1, C11H18BN5O3S3

Vibrational wavenumbers, cm⁻¹: 10, 25, 36, 44, 57, 60, 67, 74, 85, 92, 99, 120, 129, 133, 146, 163, 177, 186, 204, 208, 213, 228, 255, 262, 271, 284, 315, 324, 345, 357, 398, 410, 447, 451, 495, 535, 547, 563, 581, 587, 596, 609, 618, 637, 647, 699, 718, 731, 754, 760, 774, 814, 818, 829, 857, 862, 898, 927, 964, 971, 987, 993, 1019, 1022, 1034, 1072, 1077, 1106, 1112, 1132, 1165, 1171, 1217, 1234, 1252, 1287, 1307, 1313, 1315, 1352, 1354, 1358, 1372, 1376, 1402, 1406, 1436, 1449, 1470, 1476, 1479, 1496, 1517, 1522, 1604, 1622, 1648, 1752, 2290, 2709, 2979, 3037, 3040, 3046, 3048, 3090, 3097, 3107, 3140, 3147, 3160, 3503, 3575, 3598, 3726, 3804, 3858
Zero-point energy: 8.451 eV
Entropy at 298.15 K (vibrations below 60 cm^-1 counted as 60): 737.2 J/(mol K)
Rotational constants (GHz): 0.259, 0.164, 0.146

## CSCN(CN)c1cc(N(C)C=O)nn1/C(S)=C\C#N, C11H16N6OS2

Vibrational wavenumbers, cm⁻¹: 32, 37, 38, 53, 74, 87, 107, 111, 124, 132, 141, 162, 164, 177, 183, 204, 228, 240, 249, 256, 285, 292, 315, 325, 372, 383, 424, 450, 458, 476, 532, 563, 576, 600, 643, 675, 698, 706, 720, 746, 769, 799, 811, 820, 874, 913, 945, 962, 978, 1000, 1018, 1020, 1046, 1083, 1092, 1101, 1130, 1162, 1166, 1193, 1239, 1240, 1258, 1308, 1316, 1353, 1359, 1363, 1384, 1424, 1438, 1443, 1462, 1471, 1474, 1485, 1494, 1512, 1521, 1536, 1560, 1608, 1655, 1659, 1764, 2269, 2681, 2989, 2999, 3024, 3041, 3054, 3066, 3127, 3128, 3133, 3145, 3153, 3200, 3325, 3518, 3622
Zero-point energy: 7.546 eV
Entropy at 298.15 K (vibrations below 60 cm^-1 counted as 60): 646.5 J/(mol K)
Rotational constants (GHz): 0.320, 0.243, 0.217

## CSCN(CO)c1nn[nH]c1NN, C5H12N6OS

Vibrational wavenumbers, cm⁻¹: 27, 60, 83, 115, 126, 133, 163, 173, 188, 225, 266, 319, 325, 340, 371, 454, 535, 584, 599, 623, 664, 693, 720, 728, 739, 765, 813, 886, 973, 977, 987, 1004, 1016, 1050, 1080, 1092, 1124, 1168, 1229, 1263, 1274, 1310, 1316, 1325, 1353, 1372, 1397, 1408, 1448, 1467, 1476, 1496, 1503, 1522, 1573, 1663, 1701, 3042, 3053, 3062, 3117, 3125, 3132, 3150, 3462, 3472, 3589, 3669, 3743
Zero-point energy: 5.511 eV
Entropy at 298.15 K (vibrations below 60 cm^-1 counted as 60): 489.5 J/(mol K)
Rotational constants (GHz): 0.816, 0.626, 0.382